Conformers of C#CC(=O)c1nscc1CN, calculated (isolated molecules, atoms numbered as in the SMILES, hydrogens last, from a machine-learned potential, ±0.4 kJ/mol):

conformer: shape | relative energy (kJ/mol)
1: C2-C3-C5-N6 6°; C8-C9-C10-N11 108°; C9-C10-N11-H16 67°; hydrogen bond N11-H···O4 2.29 Å | 0.0
2: C2-C3-C5-N6 6°; C8-C9-C10-N11 -7°; C9-C10-N11-H16 168° | 0.9
3: C2-C3-C5-N6 6°; C8-C9-C10-N11 106°; C9-C10-N11-H16 76°; hydrogen bond N11-H···O4 2.26 Å | 2.9
4: C2-C3-C5-N6 0°; C8-C9-C10-N11 0°; C9-C10-N11-H16 -60° | 5.4
5: C2-C3-C5-N6 -15°; C8-C9-C10-N11 108°; C9-C10-N11-H16 164° | 10.5